Reaction thermochemistry (computed, gas phase, 298.15 K, ±0.5 to 1 kcal/mol)

| reaction | type | reaction enthalpy (kcal/mol) | Gibbs energy of reaction (kcal/mol) |
| --- | --- | --- | --- |
| CC(C)(C)c1nc(Cc2ccccc2)c[nH]1 + O[N+](=O)[O-] → CC(C)(C)c1nc(Cc2ccccc2)c([N+](=O)[O-])[nH]1 + O | nitration of the aromatic ring with nitric acid | -31.1 | -29.0 |
| CC(C)(C)c1nc(Cc2ccccc2)c[nH]1 + ClCl → CC(C)(C)c1nc(C(Cl)c2ccccc2)c[nH]1 + Cl | chlorination of a saturated carbon | -28.4 | -27.7 |
| CC(C)(C)c1nc(Cc2ccccc2)c[nH]1 + ClCl → CC(C)(CCl)c1nc(Cc2ccccc2)c[nH]1 + Cl | chlorination of a saturated carbon | -28.6 | -27.6 |
| CC(C)(C)c1nc(Cc2ccccc2)c[nH]1 + ClCl → CC(C)(C)c1nc(Cc2cccc(Cl)c2)c[nH]1 + Cl | chlorination of the aromatic ring | -29.5 | -28.6 |
| OCCNCCO + ClCl → OCCNCC(O)Cl + Cl | chlorination of a saturated carbon | -34.9 | -33.9 |
| OCCNCCO → C=CNCCO + O | loss of water | 4.5 | -6.1 |
| OCCNCCO → O=CCNCCO + [H][H] | loss of hydrogen from the alcohol | 19.2 | 11.1 |
| OCCNCCO + ClCl → OCCNC(Cl)CO + Cl | chlorination of a saturated carbon | -34.2 | -33.6 |
| NC(=O)CC(N)=S + O → N + NC(=S)CC(=O)O | hydrolysis of the C(=O)-N bond | 3.0 | 3.2 |
| NC(=O)CC(N)=S + ClCl → NC(=O)C(Cl)C(N)=S + Cl | chlorination of a saturated carbon | -23.3 | -22.7 |
| NC(=O)CC(N)=S + C → CCC(N)=S + NC=O | exchange of groups with methane | 11.2 | 8.5 |
| COc1ccc(C(C)=[N+]=[N-])cc1 + C → CC=[N+]=[N-] + COc1ccc(C)cc1 | exchange of groups with methane | 8.9 | 5.4 |
| COc1ccc(C(C)=[N+]=[N-])cc1 + ClCl → COc1ccc(C(C)=[N+]=[N-])cc1Cl + Cl | chlorination of the aromatic ring | -27.7 | -27.2 |
| COc1ccc(C(C)=[N+]=[N-])cc1 + ClCl → COc1ccc(C(C)=[N+]=[N-])c(Cl)c1 + Cl | chlorination of the aromatic ring | -26.5 | -25.8 |
| COc1ccc(C(C)=[N+]=[N-])cc1 + ClCl → CC(=[N+]=[N-])c1ccc(OCCl)cc1 + Cl | chlorination of a saturated carbon | -30.2 | -29.5 |